**Electron affinities of radicals (calculated, gas phase, 298.15 K, ±0.4 kcal/mol)**

{"radical": "C=C(C)C1[N]C1c1ccc(F)cc1", "anion": "C=C(C)C1[N-]C1c1ccc(F)cc1", "electron_affinity_kcal_per_mol": 37.3}
{"radical": "C=CC1[N]C1C#N", "anion": "C=CC1[N-]C1C#N", "electron_affinity_kcal_per_mol": 48.3}
{"radical": "C=CC1N[C]1C#N", "anion": "C=CC1N[C-]1C#N", "electron_affinity_kcal_per_mol": 44.1}
{"radical": "C=CC1[N]C1C1CCC1", "anion": "C=CC1[N-]C1C1CCC1", "electron_affinity_kcal_per_mol": 29.3}
{"radical": "C=CC1[N]C1CO", "anion": "C=CC1[N-]C1CO", "electron_affinity_kcal_per_mol": 40.4}
{"radical": "C=CC1NC1C[O]", "anion": "C=CC1NC1C[O-]", "electron_affinity_kcal_per_mol": 57.2}